## Computed conformers (isolated molecules, atoms numbered as in the SMILES, hydrogens last, machine-learned potential, ±0.4 kJ/mol)

### CCOC(=O)c1cccc([N+](=O)[O-])c1

| conformer | shape | relative energy (kJ/mol) |
| --- | --- | --- |
| 1 | C1-C2-O3-C4 179°; C2-O3-C4-O5 0°; O3-C4-C6-C7 -180°; C9-C10-N11-O12 -179° | 0.0 |
| 2 | C1-C2-O3-C4 83°; C2-O3-C4-O5 1°; O3-C4-C6-C7 -178°; C9-C10-N11-O12 0° | 0.6 |
| 3 | C1-C2-O3-C4 180°; C2-O3-C4-O5 0°; O3-C4-C6-C7 0°; C9-C10-N11-O12 180° | 1.8 |
| 4 | C1-C2-O3-C4 83°; C2-O3-C4-O5 0°; O3-C4-C6-C7 0°; C9-C10-N11-O12 178° | 2.2 |

### C(=N/c1ncc2ccccc2n1)/c1ccncn1

| conformer | shape | relative energy (kJ/mol) |
| --- | --- | --- |
| 1 | C1-N2-C3-N4 -113°; N2-C1-C13-C14 32° | 0.0 |
| 2 | C1-N2-C3-N4 -74°; N2-C1-C13-C14 -28° | 0.7 |
| 3 | C1-N2-C3-N4 -72°; N2-C1-C13-C14 -29° | 0.8 |
| 4 | C1-N2-C3-N4 -112°; N2-C1-C13-C14 -157° | 2.1 |
| 5 | C1-N2-C3-N4 74°; N2-C1-C13-C14 -165° | 2.8 |

### C(=N\c1ncc2ccccc2n1)/c1ccncn1

| conformer | shape | relative energy (kJ/mol) |
| --- | --- | --- |
| 1 | C1-N2-C3-N4 -141°; N2-C1-C13-C14 0° | 0.0 |
| 2 | C1-N2-C3-N4 -28°; N2-C1-C13-C14 0° | 0.7 |
| 3 | C1-N2-C3-N4 179°; N2-C1-C13-C14 1° | 3.1 |
| 4 | C1-N2-C3-N4 140°; N2-C1-C13-C14 180° | 19.9 |
| 5 | C1-N2-C3-N4 -32°; N2-C1-C13-C14 179° | 21.3 |

### COC(=O)[C@H]1CCC[C@H]1C=O

| conformer | shape | relative energy (kJ/mol) |
| --- | --- | --- |
| 1 | C1-O2-C3-O4 -4°; O2-C3-C5-C6 -165°; C8-C9-C10-O11 108° | 0.0 |
| 2 | C1-O2-C3-O4 0°; O2-C3-C5-C6 85°; C8-C9-C10-O11 176° | 3.9 |
| 3 | C1-O2-C3-O4 -3°; O2-C3-C5-C6 151°; C8-C9-C10-O11 -127° | 4.6 |
| 4 | C1-O2-C3-O4 6°; O2-C3-C5-C6 -70°; C8-C9-C10-O11 138° | 6.7 |
| 5 | C1-O2-C3-O4 -3°; O2-C3-C5-C6 159°; C8-C9-C10-O11 -130° | 8.0 |

### COC(=O)[C@H]1CCC[C@@H]1C=O

| conformer | shape | relative energy (kJ/mol) |
| --- | --- | --- |
| 1 | C1-O2-C3-O4 -1°; O2-C3-C5-C6 63°; C8-C9-C10-O11 -116° | 0.0 |
| 2 | C1-O2-C3-O4 1°; O2-C3-C5-C6 73°; C8-C9-C10-O11 7° | 2.8 |
| 3 | C1-O2-C3-O4 -1°; O2-C3-C5-C6 177°; C8-C9-C10-O11 -115° | 3.8 |
| 4 | C1-O2-C3-O4 -1°; O2-C3-C5-C6 -72°; C8-C9-C10-O11 -111° | 6.9 |
| 5 | C1-O2-C3-O4 0°; O2-C3-C5-C6 -60°; C8-C9-C10-O11 5° | 7.9 |

### COC[C@H](CN)CC(N)=O

| conformer | shape | relative energy (kJ/mol) |
| --- | --- | --- |
| 1 | C1-O2-C3-C4 -180°; O2-C3-C4-C5 -59°; C3-C4-C5-N6 -174°; C4-C5-N6-H19 -57°; C3-C4-C7-C8 69°; hydrogen bond N9-H···N6 2.20 Å | 0.0 |
| 2 | C1-O2-C3-C4 -177°; O2-C3-C4-C5 -56°; C3-C4-C5-N6 -71°; C4-C5-N6-H19 63°; C3-C4-C7-C8 179°; hydrogen bond N9-H···N6 2.26 Å | 2.3 |
| 3 | C1-O2-C3-C4 -170°; O2-C3-C4-C5 73°; C3-C4-C5-N6 64°; C4-C5-N6-H19 -169°; C3-C4-C7-C8 -56°; hydrogen bond N9-H···O2 2.28 Å | 2.9 |
| 4 | C1-O2-C3-C4 173°; O2-C3-C4-C5 173°; C3-C4-C5-N6 58°; C4-C5-N6-H19 71°; C3-C4-C7-C8 57°; hydrogen bond N9-H···O2 2.23 Å | 4.2 |
| 5 | C1-O2-C3-C4 -179°; O2-C3-C4-C5 -174°; C3-C4-C5-N6 -73°; C4-C5-N6-H19 180°; C3-C4-C7-C8 179° | 6.6 |